Distorted molecules, calculated positions (Å) and forces (eV/Å, ±0.009). Atoms in the order of the SMILES, hydrogens last

## C=CC/C=C\OCc1ccc(C#N)cc1

Energy above the relaxed shape: 0.372 eV

C1: at (-0.948, 2.784, -0.817); force (-0.041, -0.093, 0.108)
C2: at (0.231, 3.299, -0.473); force (-2.719, -4.201, 3.770)
C3: at (1.009, 2.957, 0.769); force (-0.051, -0.114, 0.055)
C4: at (0.270, 2.089, 1.737); force (0.020, 0.051, 0.002)
C5: at (0.586, 0.826, 2.010); force (-0.014, -0.037, 0.020)
O6: at (1.679, 0.216, 1.456); force (0.017, -0.003, -0.008)
C7: at (1.549, -1.189, 1.345); force (0.012, 0.011, 0.005)
C8: at (0.554, -1.605, 0.291); force (-0.021, -0.001, -0.026)
C9: at (-0.038, -2.865, 0.353); force (0.018, 0.001, 0.013)
C10: at (-0.932, -3.276, -0.623); force (-0.013, -0.017, -0.003)
C11: at (-1.249, -2.412, -1.673); force (-0.017, -0.021, -0.004)
C12: at (-2.184, -2.824, -2.680); force (0.022, 0.011, 0.020)
N13: at (-2.939, -3.157, -3.492); force (-0.018, -0.010, -0.020)
C14: at (-0.668, -1.145, -1.738); force (0.001, 0.013, -0.006)
C15: at (0.232, -0.748, -0.760); force (0.017, -0.003, 0.026)
H16: at (-1.449, 2.054, -0.196); force (-0.024, -0.012, -0.011)
H17: at (-1.439, 3.085, -1.731); force (0.006, 0.009, -0.012)
H18: at (0.642, 3.940, -1.049); force (2.811, 4.374, -3.930)
H19: at (1.943, 2.469, 0.480); force (-0.011, 0.007, 0.005)
H20: at (1.298, 3.889, 1.260); force (0.004, 0.018, 0.009)
H21: at (-0.586, 2.502, 2.253); force (0.008, -0.007, -0.003)
H22: at (0.019, 0.219, 2.708); force (0.002, 0.003, -0.007)
H23: at (2.543, -1.554, 1.090); force (-0.010, 0.004, 0.000)
H24: at (1.268, -1.620, 2.311); force (-0.004, -0.005, 0.007)
H25: at (0.197, -3.530, 1.174); force (-0.002, 0.005, -0.004)
H26: at (-1.392, -4.252, -0.575); force (0.006, 0.014, -0.002)
H27: at (-0.924, -0.478, -2.549); force (0.000, 0.001, 0.001)
H28: at (0.672, 0.237, -0.802); force (0.001, 0.003, -0.002)

## COC[C@@](N)(C#N)c1ccc(N)cc1

Energy above the relaxed shape: 0.574 eV

C1: at (-3.679, -1.923, 0.685); force (1.642, 1.137, -1.664)
O2: at (-2.245, -2.170, 0.531); force (-1.166, 1.071, 0.027)
C3: at (-1.565, -0.947, 0.255); force (-0.994, 0.118, -0.120)
C4: at (-0.102, -1.257, 0.140); force (1.282, -0.386, 0.069)
N5: at (0.357, -1.898, 1.390); force (-2.811, 0.454, 0.137)
C6: at (0.085, -2.171, -0.999); force (-0.359, 0.863, 1.000)
N7: at (0.196, -2.856, -1.905); force (0.274, -1.115, -1.365)
C8: at (0.710, 0.027, -0.130); force (-2.165, -1.340, 2.875)
C9: at (0.943, 0.462, -1.358); force (1.538, 1.003, -4.344)
C10: at (1.622, 1.688, -1.591); force (-1.038, -1.318, 0.088)
C11: at (1.929, 2.481, -0.510); force (1.207, 1.806, -1.316)
N12: at (2.543, 3.752, -0.748); force (-1.233, -0.745, 2.718)
C13: at (1.626, 2.065, 0.757); force (-0.864, -0.400, 1.994)
C14: at (0.937, 0.856, 0.958); force (1.593, 0.750, 0.432)
H15: at (-4.099, -2.856, 0.874); force (-0.779, -1.443, 0.291)
H16: at (-3.878, -1.239, 1.490); force (0.056, 0.307, 0.479)
H17: at (-4.102, -1.484, -0.258); force (0.401, -0.439, 0.727)
H18: at (-1.686, -0.231, 1.071); force (-0.075, -0.039, 0.170)
H19: at (-1.962, -0.454, -0.668); force (0.372, -0.496, 0.473)
H20: at (-0.260, -2.700, 1.618); force (0.682, 0.763, -0.355)
H21: at (1.274, -2.193, 1.280); force (1.916, -0.778, -0.158)
H22: at (0.730, -0.173, -2.251); force (0.099, 0.568, 0.900)
H23: at (1.856, 1.992, -2.597); force (0.010, 0.061, -0.102)
H24: at (3.044, 3.805, -1.577); force (1.057, 0.095, -1.457)
H25: at (3.053, 4.101, 0.069); force (-0.253, -0.199, -0.784)
H26: at (1.879, 2.707, 1.623); force (-0.193, -0.485, -0.612)
H27: at (0.773, 0.474, 1.959); force (-0.201, 0.187, -0.102)